## Geometry and vibrations of CN[C@@H]1C[C@@H](CN)c2ncnnc2[C@@H]1CSc1ccncc1, C15H20N6S (computed, isolated molecules, Å, at the energy minimum)

42
C15H20N6S
C 1.31 0.52 -0.17
H -1.42 -0.79 -2.11
N -0.13 1.57 -4.15
N -0.73 -0.66 0.47
C -1.13 0.60 -3.70
H -0.51 2.29 3.53
H 1.90 -0.93 1.34
C 1.59 -0.38 -1.35
H -0.51 2.16 -4.88
H -0.54 -2.44 4.67
C -0.47 1.24 3.77
N -1.54 -0.65 4.80
H 1.41 -1.55 3.44
H -2.08 1.12 -3.59
C 0.60 0.46 3.35
C -2.14 -0.61 0.84
H -0.37 1.40 0.83
H 1.65 1.53 -0.45
C -0.85 1.09 -1.24
N 0.94 -1.33 -3.42
H -1.27 -0.22 -4.41
H 0.65 1.09 -4.57
C 2.17 -1.88 -3.40
C -0.50 -1.40 4.40
C 0.63 -0.58 -2.38
H 3.19 0.11 0.79
C 2.13 0.09 1.04
H -1.90 1.32 -1.07
H -0.22 -0.98 1.28
C -0.20 0.63 0.06
H -0.37 2.01 -1.57
N 2.77 -0.96 -1.41
H -2.76 -0.52 -0.05
N 3.08 -1.74 -2.45
C -0.74 0.04 -2.34
C -1.50 0.64 4.49
H 2.45 -2.50 -4.24
H -2.34 1.24 4.82
C 0.59 -0.90 3.70
H -2.38 0.23 1.51
S 1.94 1.20 2.47
H -2.41 -1.54 1.34

Vibrational wavenumbers, cm⁻¹: 22, 32, 42, 53, 71, 92, 100, 105, 131, 163, 180, 208, 230, 235, 255, 262, 272, 288, 331, 343, 360, 384, 408, 414, 448, 479, 497, 515, 520, 594, 639, 669, 673, 695, 716, 727, 746, 761, 815, 827, 836, 848, 865, 882, 890, 908, 937, 956, 967, 979, 980, 1003, 1006, 1034, 1055, 1058, 1087, 1088, 1102, 1117, 1122, 1134, 1138, 1162, 1165, 1175, 1195, 1208, 1209, 1233, 1241, 1246, 1258, 1271, 1289, 1321, 1333, 1346, 1349, 1356, 1373, 1388, 1389, 1408, 1419, 1435, 1452, 1461, 1468, 1493, 1504, 1506, 1512, 1514, 1529, 1570, 1583, 1590, 1619, 1663, 2960, 2976, 3021, 3030, 3041, 3051, 3077, 3082, 3084, 3096, 3126, 3142, 3172, 3174, 3195, 3201, 3202, 3511, 3543, 3596
Zero-point energy: 914.0 kJ/mol
Entropy at 298.15 K (vibrations below 60 cm^-1 counted as 60): 612.2 J/(mol K)
Rotational constants (GHz): 0.501, 0.167, 0.149